Heats of reaction, computed (gas phase, 298.15 K, machine-learned potential, ±4 kJ/mol)

reaction: ΔH (kJ/mol)
COCNC(=O)c1cccc(C#N)c1 + ClCl (chlorine) ⇌ COCNC(=O)c1cc(C#N)ccc1Cl + Cl (hydrogen chloride): -110
COCNC(=O)c1cccc(C#N)c1 + C (methane) ⇌ COCNC=O + Cc1cccc(C#N)c1: 36
COCNC(=O)c1cccc(C(=O)OC)c1 + ClCl (chlorine) ⇌ COC(=O)c1cccc(C(=O)NCOCCl)c1 + Cl (hydrogen chloride): -130
COCNC(=O)c1cccc(C(=O)OC)c1 + O[N+](=O)[O-] (nitric acid) ⇌ COCNC(=O)c1cc(C(=O)OC)ccc1[N+](=O)[O-] + O (water): -101
COCNC(=O)c1cccc(C(C)(C)C)c1 + ClCl (chlorine) ⇌ COCNC(=O)c1cccc(C(C)(C)C)c1Cl + Cl (hydrogen chloride): -93
COCNC(=O)c1cccc(C(C)(C)C)c1 + ClCl (chlorine) ⇌ COCNC(=O)c1cccc(C(C)(C)CCl)c1 + Cl (hydrogen chloride): -119
COCNC(=O)c1cccc(C(F)(F)F)c1 + O (water) ⇌ COCN + O=C(O)c1cccc(C(F)(F)F)c1: 15
COCNC(=O)c1cccc(C(F)(F)F)c1 + ClCl (chlorine) ⇌ COCNC(=O)c1cccc(C(F)(F)F)c1Cl + Cl (hydrogen chloride): -98
COCNC(=O)c1cccc(C)c1 + C (methane) ⇌ COCNC=O + Cc1cccc(C)c1: 43
COCNC(=O)c1cccc(C)c1 + ClCl (chlorine) ⇌ Cc1cccc(C(=O)NCOCCl)c1 + Cl (hydrogen chloride): -132
COCNC(=O)c1cccc(C2CC2)c1 + ClCl (chlorine) ⇌ COC(Cl)NC(=O)c1cccc(C2CC2)c1 + Cl (hydrogen chloride): -128
COCNC(=O)c1cccc(C2CC2)c1 + ClCl (chlorine) ⇌ COCNC(=O)c1cc(C2CC2)ccc1Cl + Cl (hydrogen chloride): -114